Calculated conformers (isolated molecules, atoms numbered as in the SMILES, hydrogens last, machine-learned potential, ±0.1 kcal/mol)

C=C[C@H](CC#N)O/C=C\SC

conformer: shape | energy above the lowest (kcal/mol)
1: C1-C2-C3-C4 110°; C2-C3-C4-C5 61°; C2-C3-O7-C8 -77°; C3-O7-C8-C9 154°; C8-C9-S10-C11 -165° | 0.00
2: C1-C2-C3-C4 -115°; C2-C3-C4-C5 66°; C2-C3-O7-C8 -67°; C3-O7-C8-C9 -161°; C8-C9-S10-C11 166° | 0.61
3: C1-C2-C3-C4 -118°; C2-C3-C4-C5 -59°; C2-C3-O7-C8 -67°; C3-O7-C8-C9 -180°; C8-C9-S10-C11 -49° | 0.95
4: C1-C2-C3-C4 -119°; C2-C3-C4-C5 175°; C2-C3-O7-C8 -73°; C3-O7-C8-C9 154°; C8-C9-S10-C11 -166° | 1.19
5: C1-C2-C3-C4 -118°; C2-C3-C4-C5 -55°; C2-C3-O7-C8 -65°; C3-O7-C8-C9 -156°; C8-C9-S10-C11 171° | 1.23

CC[Si](C)(C)[C@H]1CCCCN1

1: C1-C2-Si3-C4 177°; C2-Si3-C6-C7 -49°; Si3 on C6 equatorial | 0.00
2: C1-C2-Si3-C4 -63°; C2-Si3-C6-C7 62°; Si3 on C6 equatorial | 0.01
3: C1-C2-Si3-C4 -55°; C2-Si3-C6-C7 -52°; Si3 on C6 equatorial | 0.07
4: C1-C2-Si3-C4 57°; C2-Si3-C6-C7 67°; Si3 on C6 equatorial | 0.10
5: C1-C2-Si3-C4 -63°; C2-Si3-C6-C7 48°; Si3 on C6 equatorial | 0.50

O=C(O)[C@H](Cl)N[SiH3]

1: O1-C2-O3-H8 -3°; O1-C2-C4-Cl5 100°; C2-C4-N6-Si7 -173° | 0.00
2: O1-C2-O3-H8 -2°; O1-C2-C4-Cl5 99°; C2-C4-N6-Si7 -164° | 1.17
3: O1-C2-O3-H8 2°; O1-C2-C4-Cl5 -97°; C2-C4-N6-Si7 -163° | 1.43
4: O1-C2-O3-H8 2°; O1-C2-C4-Cl5 -98°; C2-C4-N6-Si7 -156° | 2.49
5: O1-C2-O3-H8 0°; O1-C2-C4-Cl5 -101°; C2-C4-N6-Si7 51° | 2.86

13
O=C(O)[C@H](Cl)N[SiH3] conformer 1, 0.00 kcal/mol
O 2.2700 0.7996 -0.4187
C 1.6741 -0.2162 -0.6510
O 2.2313 -1.3289 -1.1386
C 0.1846 -0.3818 -0.4261
Cl -0.5447 -0.1498 -2.1154
N -0.2768 0.5255 0.5282
Si -1.8897 0.4927 1.1562
H 3.1629 -1.1302 -1.2967
H -0.0715 -1.4088 -0.1873
H 0.2442 1.3920 0.5017
H -1.8880 1.3145 2.3762
H -2.9059 1.0115 0.2217
H -2.1907 -0.9199 1.4499

13
O=C(O)[C@H](Cl)N[SiH3] conformer 2, 1.17 kcal/mol
O -1.4897 -0.7127 -1.7916
C -0.3669 -0.2912 -1.7398
O 0.3479 0.0959 -2.8007
C 0.4100 -0.1394 -0.4472
Cl 1.4864 -1.6498 -0.4101
N -0.4518 -0.0295 0.6416
Si 0.0075 0.5485 2.2056
H -0.1963 -0.0690 -3.5813
H 1.1283 0.6707 -0.5111
H -1.3045 -0.5532 0.5056
H -0.4306 1.9402 2.4222
H 1.4776 0.4960 2.2794
H -0.6180 -0.3065 3.2274

13
O=C(O)[C@H](Cl)N[SiH3] conformer 3, 1.43 kcal/mol
O -2.4390 1.3015 -0.8704
C -1.5307 1.0882 -0.1187
O -1.1028 1.9554 0.8149
C -0.7183 -0.1894 -0.1039
Cl -1.4919 -1.2138 1.2241
N 0.6557 0.0305 0.0669
Si 1.8462 -1.1770 -0.2949
H -1.6770 2.7291 0.7613
H -0.9281 -0.7418 -1.0130
H 0.8530 0.7127 0.7843
H 3.1415 -0.4828 -0.3578
H 1.9237 -2.2601 0.7037
H 1.4675 -1.7525 -1.5967

13
O=C(O)[C@H](Cl)N[SiH3] conformer 4, 2.49 kcal/mol
O -1.0740 -2.5217 -0.8603
C -1.1041 -1.4893 -0.2521
O -2.2341 -0.8651 0.1208
C 0.1263 -0.7227 0.1848
Cl 0.3669 -1.2034 1.9509
N 0.0230 0.6598 -0.0159
Si 1.3951 1.7030 -0.1961
H -2.9677 -1.4216 -0.1675
H 0.9872 -1.1473 -0.3187
H -0.8623 1.0378 0.2829
H 2.5723 0.9779 0.3122
H 1.6259 2.0562 -1.6086
H 1.1454 2.9364 0.5678

CO/C(C[C@H]1CO1)=N/CC(C)(C)C

1: C1-O2-C3-C4 177°; O2-C3-C4-C5 -80°; C3-C4-C5-C6 -146°; C3-N8-C9-C10 -170°; N8-C9-C10-C11 -61° | 0.00
2: C1-O2-C3-C4 177°; O2-C3-C4-C5 -91°; C3-C4-C5-C6 90°; C3-N8-C9-C10 -137°; N8-C9-C10-C11 61° | 0.29
3: C1-O2-C3-C4 177°; O2-C3-C4-C5 -87°; C3-C4-C5-C6 91°; C3-N8-C9-C10 -152°; N8-C9-C10-C11 61° | 0.39
4: C1-O2-C3-C4 178°; O2-C3-C4-C5 -85°; C3-C4-C5-C6 93°; C3-N8-C9-C10 -175°; N8-C9-C10-C11 60° | 0.47
5: C1-O2-C3-C4 -180°; O2-C3-C4-C5 -9°; C3-C4-C5-C6 96°; C3-N8-C9-C10 175°; N8-C9-C10-C11 179° | 0.93